**Deprotonation enthalpies (computed, gas phase, 298.15 K, from a machine-learned potential, ±0.02 eV)**

**CC(=O)NC(N)Cc1ccncc1**

| ion formed | atom | deprotonation enthalpy (eV) |
| --- | --- | --- |
| CC(=O)[N-]C(N)Cc1ccncc1 | N | 15.119 |
| [CH2-]C(=O)NC(N)Cc1ccncc1 | C | 15.842 |
| CC(=O)NC([NH-])Cc1ccncc1 | N | 16.114 |

**Fc1cccnc1S**

| ion formed | atom | deprotonation enthalpy (eV) |
| --- | --- | --- |
| Fc1cccnc1[S-] | S | 14.604 |